Proton affinities of COC(=O)C1(C(=O)Nc2cccnc2)CCSCN1 (computed, gas phase, 298.15 K, from a machine-learned potential, ±0.7 kcal/mol)

ion formed                            atom  proton affinity (kcal/mol)
COC(=O)C1(C(=O)Nc2cccnc2)CCSC[NH2+]1  N     224.3
COC(=O)C1(C(=O)Nc2cccnc2)CC[SH+]CN1   S     204.9